Calculated heats of reaction (gas phase, 298.15 K, ±0.6 kcal/mol):

reaction	reaction enthalpy (kcal/mol)	ΔG (kcal/mol)
O=C(O)C1C=CC1 + water, O → O=C(O)C1CCC1O	-17.6	-5.6
O=C(O)C1C=CC1 + hydrogen, [H][H] → carboxycyclobutane, O=C(O)C1CCC1	-33.4	-24.6
O=C(O)C1C=CC1 + chlorine, ClCl → O=C(O)C1C=CC1Cl + hydrogen chloride, Cl	-29.8	-29.4
O=C(O)C1C=CC1 + chlorine, ClCl → O=C(O)C1(Cl)C=CC1 + hydrogen chloride, Cl	-27.8	-27.1
O=C(O)C1C=CC1 + methanol, CO → COC(=O)C1C=CC1 + water, O	-4.9	-3.7
O=C(O)C1C=CC1 → C1=CCC1 + carbon dioxide, O=C=O	-5.8	-15.8
O=C(O)C1C=CC1 + methylamine, CN → CNC(=O)C1C=CC1 + water, O	-7.0	-6.6
O=C(O)C1C=CC1 + water, O → O=C(O)C1CC(O)C1	-16.5	-4.5
c1cc2scnc2cn1 + nitric acid, O[N+](=O)[O-] → O=[N+]([O-])c1cc2scnc2cn1 + water, O	-28.1	-26.8
c1cc2scnc2cn1 + chlorine, ClCl → Clc1nc2cnccc2s1 + hydrogen chloride, Cl	-27.2	-26.8
c1cc2scnc2cn1 + nitric acid, O[N+](=O)[O-] → O=[N+]([O-])c1nccc2scnc12 + water, O	-23.8	-22.8
c1cc2scnc2cn1 + chlorine, ClCl → Clc1cc2scnc2cn1 + hydrogen chloride, Cl	-29.8	-29.3
CN(C)CC#CCBr + hydrogen chloride, Cl → CN(C)CC#CCCl + hydrogen bromide, Br	2.9	2.7
CN(C)CC#CCBr + ammonia, N → CN(C)CC#CCN + hydrogen bromide, Br	3.7	3.9
CN(C)CC#CCBr + hydrogen, [H][H] → CN(C)CC=CCBr	-42.5	-33.2
CN(C)CC#CCBr + methane, C → bromomethane, CBr + CC#CCN(C)C	0.8	-1.2
CN(C)CC#CCBr + chlorine, ClCl → CN(C)CC#CC(Cl)Br + hydrogen chloride, Cl	-23.5	-22.7
CN(C)CC#CCBr + methane, C → C#CCBr + CCN(C)C	6.8	5.1
CN(C)CC#CCBr + chlorine, ClCl → CN(C)C(Cl)C#CCBr + hydrogen chloride, Cl	-31.9	-31.4
CCc1ccnc(N)n1 + nitric acid, O[N+](=O)[O-] → CCc1cc([N+](=O)[O-])nc(N)n1 + water, O	-28.3	-27.1
CCc1ccnc(N)n1 + nitric acid, O[N+](=O)[O-] → CCc1nc(N)ncc1[N+](=O)[O-] + water, O	-27.3	-25.9
CCc1ccnc(N)n1 + chlorine, ClCl → CCc1nc(N)ncc1Cl + hydrogen chloride, Cl	-27.7	-27.1
CCc1ccnc(N)n1 + chlorine, ClCl → Nc1nccc(CCCl)n1 + hydrogen chloride, Cl	-28.8	-28.0
CCc1ccnc(N)n1 + chlorine, ClCl → CC(Cl)c1ccnc(N)n1 + hydrogen chloride, Cl	-29.4	-28.5
CCc1ccnc(N)n1 + chlorine, ClCl → CCc1cc(Cl)nc(N)n1 + hydrogen chloride, Cl	-31.6	-31.1
O=C(O)CCBr + ammonia, N → NCCC(=O)O + hydrogen bromide, Br	3.3	4.4
O=C(O)CCBr + methanol, CO → COC(=O)CCBr + water, O	-5.0	-3.9
O=C(O)CCBr + hydrogen chloride, Cl → O=C(O)CCCl + hydrogen bromide, Br	2.1	2.1
O=C(O)CCBr + chlorine, ClCl → O=C(O)CC(Cl)Br + hydrogen chloride, Cl	-25.4	-24.4
O=C(O)CCBr + methane, C → acetic acid, CC(=O)O + bromoethane, CCBr	1.3	-0.8
O=C(O)CCBr → acrylic acid, C=CC(=O)O + hydrogen bromide, Br	16.1	6.2
O=C(O)CCBr + methylamine, CN → CNC(=O)CCBr + water, O	-7.1	-6.1
O=C(O)CCBr + methane, C → CCCBr + formic acid, O=CO	8.5	7.1
COP(=O)(C=CO)OC + water, O → COP(=O)(OC)C(O)CO	4.7	15.0
COP(=O)(C=CO)OC + hydrogen chloride, Cl → COP(=O)(OC)C(Cl)CO	-0.1	10.4
COP(=O)(C=CO)OC + 1,3-butadiene, C=CC=C → COP(=O)(OC)C1CC=CCC1O	-31.2	-16.8
COP(=O)(C=CO)OC + hydrogen bromide, Br → COP(=O)(OC)C(Br)CO	-2.7	7.8
COP(=O)(C=CO)OC + bromine, BrBr → COP(=O)(OC)C(Br)C(O)Br	-15.9	-4.3
COP(=O)(C=CO)OC + chlorine, ClCl → COP(=O)(C=CO)OCCl + hydrogen chloride, Cl	-28.3	-27.2
COP(=O)(C=CO)OC + hydrogen chloride, Cl → COP(=O)(CC(O)Cl)OC	-8.5	2.0
COP(=O)(C=CO)OC + hydrogen bromide, Br → COP(=O)(CC(O)Br)OC	-10.0	0.7
C1CC2NCSC2O1 + chlorine, ClCl → ClC1CC2NCSC2O1 + hydrogen chloride, Cl	-34.0	-33.5
C1CC2NCSC2O1 + hydrogen peroxide, OO → O=S1CNC2CCOC21 + water, O	-49.7	-48.5
C1CC2NCSC2O1 + chlorine, ClCl → ClC12CCOC1SCN2 + hydrogen chloride, Cl	-30.9	-30.6
N#Cc1ccon1 + water, O → NC(=O)c1ccon1	-24.2	-13.2
N#Cc1ccon1 + chlorine, ClCl → N#Cc1cc(Cl)on1 + hydrogen chloride, Cl	-24.8	-24.4
N#Cc1ccon1 + chlorine, ClCl → N#Cc1nocc1Cl + hydrogen chloride, Cl	-22.5	-22.2
N#Cc1ccon1 + nitric acid, O[N+](=O)[O-] → N#Cc1cc([N+](=O)[O-])on1 + water, O	-17.6	-16.6
N#Cc1ccon1 + nitric acid, O[N+](=O)[O-] → N#Cc1nocc1[N+](=O)[O-] + water, O	-18.8	-17.6